# Bonds broken and formed, calculated (isolated molecules, 298.15 K, bond dissociation enthalpies in kJ/mol, from a machine-learned potential, ±1.8 kJ/mol)

C=C(C)C=CS + O -> C=C(C)C=CO + S: ΔH 23.0 kJ/mol
  broken: C-S in C=C(C)C=CS 364.3, O-H in O 496.4
  formed: C-O in C=C(C)C=CO 457.2, S-H in S 380.5